# Calculated heats of reaction (isolated molecules, 298.15 K, ±0.8 kcal/mol)

| reaction | heat of reaction (kcal/mol) | Gibbs energy of reaction (kcal/mol) |
| --- | --- | --- |
| NCc1ccc(C2CC2)[nH]1 + nitric acid, O[N+](=O)[O-] ⇌ NCc1[nH]c(C2CC2)cc1[N+](=O)[O-] + water, O | -33.8 | -32.3 |